Reaction enthalpies from bond strengths (computed, gas phase, 298.15 K, bond dissociation enthalpies in kcal/mol, ±0.5 kcal/mol)

CNC(=O)CCO + chloromethane, CCl → methane, C + CNC(=O)CC(O)Cl: ΔH -11.0 kcal/mol
  broken: H-C in CNC(=O)CCO 93.9, C-Cl in chloromethane, CCl 83.6
  formed: H-C in methane, C 104.7, C-Cl in CNC(=O)CC(O)Cl 83.8